# Enthalpies of isomers of C12H22BrNO2S, calculated (gas phase, 298.15 K, machine-learned potential, ±1.1 kJ/mol)

isomer	relative enthalpy (kJ/mol)
CC[C@]1(Br)C[C@](CCO)(SC)C[C@@H](C=O)CN1	17
CC[C@]1(Br)C[C@](CCO)(SC)C[C@H](C=O)CN1	5
CC[C@]1(Br)C[C@@](CCO)(SC)C[C@@H](C=O)CN1	4
CC[C@]1(Br)C[C@@](CCO)(SC)C[C@H](C=O)CN1	0